Conformers, calculated (isolated molecules, atoms numbered as in the SMILES, hydrogens last, machine-learned potential, ±0.004 eV)

C=C/C=C/[C@H](OC=C)c1ccc(Cl)cc1

{"conformer": "1", "shape": "C1-C2-C3-C4 179°; C3-C4-C5-O6 129°; C4-C5-O6-C7 162°; C5-O6-C7-C8 3°; C4-C5-C9-C10 -94°", "delta_e_ev": 0.000}
{"conformer": "2", "shape": "C1-C2-C3-C4 -180°; C3-C4-C5-O6 -123°; C4-C5-O6-C7 165°; C5-O6-C7-C8 3°; C4-C5-C9-C10 -90°", "delta_e_ev": 0.010}
{"conformer": "3", "shape": "C1-C2-C3-C4 180°; C3-C4-C5-O6 -134°; C4-C5-O6-C7 76°; C5-O6-C7-C8 -1°; C4-C5-C9-C10 85°", "delta_e_ev": 0.040}
{"conformer": "4", "shape": "C1-C2-C3-C4 179°; C3-C4-C5-O6 5°; C4-C5-O6-C7 81°; C5-O6-C7-C8 -7°; C4-C5-C9-C10 -118°", "delta_e_ev": 0.042}
{"conformer": "5", "shape": "C1-C2-C3-C4 -180°; C3-C4-C5-O6 131°; C4-C5-O6-C7 79°; C5-O6-C7-C8 -1°; C4-C5-C9-C10 78°", "delta_e_ev": 0.054}

C=C/C=C\[C@H](OC=C)c1ccc(Cl)cc1

{"conformer": "1", "shape": "C1-C2-C3-C4 -179°; C3-C4-C5-O6 -138°; C4-C5-O6-C7 76°; C5-O6-C7-C8 -1°; C4-C5-C9-C10 -60°", "delta_e_ev": 0.000}
{"conformer": "2", "shape": "C1-C2-C3-C4 -178°; C3-C4-C5-O6 -130°; C4-C5-O6-C7 165°; C5-O6-C7-C8 4°; C4-C5-C9-C10 -89°", "delta_e_ev": 0.001}
{"conformer": "3", "shape": "C1-C2-C3-C4 180°; C3-C4-C5-O6 -125°; C4-C5-O6-C7 69°; C5-O6-C7-C8 178°; C4-C5-C9-C10 -64°", "delta_e_ev": 0.057}
{"conformer": "4", "shape": "C1-C2-C3-C4 -176°; C3-C4-C5-O6 -133°; C4-C5-O6-C7 171°; C5-O6-C7-C8 173°; C4-C5-C9-C10 90°", "delta_e_ev": 0.064}

C=C/C=C/[C@H](OC=C)c1ccco1

{"conformer": "1", "shape": "C1-C2-C3-C4 -178°; C3-C4-C5-O6 130°; C4-C5-O6-C7 162°; C5-O6-C7-C8 3°; C4-C5-C9-C10 81°", "delta_e_ev": 0.000}
{"conformer": "2", "shape": "C1-C2-C3-C4 -179°; C3-C4-C5-O6 -124°; C4-C5-O6-C7 165°; C5-O6-C7-C8 2°; C4-C5-C9-C10 82°", "delta_e_ev": 0.006}
{"conformer": "3", "shape": "C1-C2-C3-C4 -180°; C3-C4-C5-O6 -1°; C4-C5-O6-C7 166°; C5-O6-C7-C8 2°; C4-C5-C9-C10 78°", "delta_e_ev": 0.017}
{"conformer": "4", "shape": "C1-C2-C3-C4 180°; C3-C4-C5-O6 -131°; C4-C5-O6-C7 77°; C5-O6-C7-C8 -1°; C4-C5-C9-C10 -128°", "delta_e_ev": 0.027}
{"conformer": "5", "shape": "C1-C2-C3-C4 180°; C3-C4-C5-O6 -126°; C4-C5-O6-C7 68°; C5-O6-C7-C8 178°; C4-C5-C9-C10 109°", "delta_e_ev": 0.058}

C=C/C=C\[C@H](OC=C)c1ccco1

{"conformer": "1", "shape": "C1-C2-C3-C4 177°; C3-C4-C5-O6 -144°; C4-C5-O6-C7 75°; C5-O6-C7-C8 -1°; C4-C5-C9-C10 110°", "delta_e_ev": 0.000}
{"conformer": "2", "shape": "C1-C2-C3-C4 179°; C3-C4-C5-O6 -136°; C4-C5-O6-C7 76°; C5-O6-C7-C8 -1°; C4-C5-C9-C10 -126°", "delta_e_ev": 0.009}
{"conformer": "3", "shape": "C1-C2-C3-C4 -178°; C3-C4-C5-O6 -132°; C4-C5-O6-C7 164°; C5-O6-C7-C8 0°; C4-C5-C9-C10 -117°", "delta_e_ev": 0.026}
{"conformer": "4", "shape": "C1-C2-C3-C4 -179°; C3-C4-C5-O6 -127°; C4-C5-O6-C7 164°; C5-O6-C7-C8 1°; C4-C5-C9-C10 -116°", "delta_e_ev": 0.027}
{"conformer": "5", "shape": "C1-C2-C3-C4 -180°; C3-C4-C5-O6 -121°; C4-C5-O6-C7 68°; C5-O6-C7-C8 174°; C4-C5-C9-C10 -131°", "delta_e_ev": 0.067}

C=C/C=C/[C@H](OC=C)c1cccs1

{"conformer": "1", "shape": "C1-C2-C3-C4 180°; C3-C4-C5-O6 -125°; C4-C5-O6-C7 165°; C5-O6-C7-C8 2°; C4-C5-C9-C10 -97°", "delta_e_ev": 0.000}
{"conformer": "2", "shape": "C1-C2-C3-C4 -180°; C3-C4-C5-O6 -1°; C4-C5-O6-C7 164°; C5-O6-C7-C8 1°; C4-C5-C9-C10 -101°", "delta_e_ev": 0.002}
{"conformer": "3", "shape": "C1-C2-C3-C4 179°; C3-C4-C5-O6 7°; C4-C5-O6-C7 82°; C5-O6-C7-C8 -8°; C4-C5-C9-C10 27°", "delta_e_ev": 0.019}
{"conformer": "4", "shape": "C1-C2-C3-C4 -180°; C3-C4-C5-O6 -131°; C4-C5-O6-C7 78°; C5-O6-C7-C8 -2°; C4-C5-C9-C10 141°", "delta_e_ev": 0.023}
{"conformer": "5", "shape": "C1-C2-C3-C4 -179°; C3-C4-C5-O6 8°; C4-C5-O6-C7 76°; C5-O6-C7-C8 -170°; C4-C5-C9-C10 -131°", "delta_e_ev": 0.054}

C=C/C=C\[C@H](OC=C)c1cccs1

{"conformer": "1", "shape": "C1-C2-C3-C4 -177°; C3-C4-C5-O6 -139°; C4-C5-O6-C7 164°; C5-O6-C7-C8 5°; C4-C5-C9-C10 89°", "delta_e_ev": 0.000}
{"conformer": "2", "shape": "C1-C2-C3-C4 178°; C3-C4-C5-O6 -139°; C4-C5-O6-C7 76°; C5-O6-C7-C8 -1°; C4-C5-C9-C10 -117°", "delta_e_ev": 0.003}
{"conformer": "3", "shape": "C1-C2-C3-C4 -179°; C3-C4-C5-O6 30°; C4-C5-O6-C7 74°; C5-O6-C7-C8 -3°; C4-C5-C9-C10 -139°", "delta_e_ev": 0.047}
{"conformer": "4", "shape": "C1-C2-C3-C4 -179°; C3-C4-C5-O6 -134°; C4-C5-O6-C7 174°; C5-O6-C7-C8 -170°; C4-C5-C9-C10 -112°", "delta_e_ev": 0.049}
{"conformer": "5", "shape": "C1-C2-C3-C4 180°; C3-C4-C5-O6 -153°; C4-C5-O6-C7 -66°; C5-O6-C7-C8 162°; C4-C5-C9-C10 -10°", "delta_e_ev": 0.059}